Effects of one substituent (calculated, gas phase, 298.15 K, ±2 kJ/mol):

**Bond dissociation enthalpy**

substituent     molecule                  product                            bond dissociation enthalpy (kJ/mol)
amino           NCCCOC(F)(F)F             N[CH]CCOC(F)(F)F + [H]             388.8
dihydroxyboryl  OB(O)CCCOC(F)(F)F         OB(O)[CH]CCOC(F)(F)F + [H]         398.0
chloro          FC(F)(F)OCCCCl            FC(F)(F)OCC[CH]Cl + [H]            411.0
4-chlorophenyl  FC(F)(F)OCCCc1ccc(Cl)cc1  FC(F)(F)OCC[CH]c1ccc(Cl)cc1 + [H]  374.1
formyl          O=CCCCOC(F)(F)F           O=C[CH]CCOC(F)(F)F + [H]           384.9
allyl           C=CCCCCOC(F)(F)F          C=CC[CH]CCOC(F)(F)F + [H]          416.7
methoxymethyl   COCCCCOC(F)(F)F           COC[CH]CCOC(F)(F)F + [H]           419.0
H               CCCOC(F)(F)F              [CH2]CCOC(F)(F)F + [H]             426.5
bromo           FC(F)(F)OCCCBr            FC(F)(F)OCC[CH]Br + [H]            416.0

substituent      molecule                          product                                   bond dissociation enthalpy (kJ/mol)
cyano            CC(=O)Nc1cccc(NC(=O)CC#N)c1       CC(=O)Nc1c[c]cc(NC(=O)CC#N)c1 + [H]       472.9
methoxycarbonyl  COC(=O)CC(=O)Nc1cccc(NC(C)=O)c1   COC(=O)CC(=O)Nc1c[c]cc(NC(C)=O)c1 + [H]   466.2
bromo            CC(=O)Nc1cccc(NC(=O)CBr)c1        CC(=O)Nc1c[c]cc(NC(=O)CBr)c1 + [H]        472.5
cyclopropyl      CC(=O)Nc1cccc(NC(=O)CC2CC2)c1     CC(=O)Nc1c[c]cc(NC(=O)CC2CC2)c1 + [H]     471.7
methyl           CCC(=O)Nc1cccc(NC(C)=O)c1         CCC(=O)Nc1c[c]cc(NC(C)=O)c1 + [H]         471.9
trifluoromethyl  CC(=O)Nc1cccc(NC(=O)CC(F)(F)F)c1  CC(=O)Nc1c[c]cc(NC(=O)CC(F)(F)F)c1 + [H]  472.6
methoxy          COCC(=O)Nc1cccc(NC(C)=O)c1        COCC(=O)Nc1c[c]cc(NC(C)=O)c1 + [H]        471.7
isopropyl        CC(=O)Nc1cccc(NC(=O)CC(C)C)c1     CC(=O)Nc1c[c]cc(NC(=O)CC(C)C)c1 + [H]     471.8
hydroxymethyl    CC(=O)Nc1cccc(NC(=O)CCO)c1        CC(=O)Nc1c[c]cc(NC(=O)CCO)c1 + [H]        472.4
vinyl            C=CCC(=O)Nc1cccc(NC(C)=O)c1       C=CCC(=O)Nc1c[c]cc(NC(C)=O)c1 + [H]       471.8
H                CC(=O)Nc1cccc(NC(C)=O)c1          CC(=O)Nc1c[c]cc(NC(C)=O)c1 + [H]          471.8
amino            CC(=O)Nc1cccc(NC(=O)CN)c1         CC(=O)Nc1c[c]cc(NC(=O)CN)c1 + [H]         471.5
fluoro           CC(=O)Nc1cccc(NC(=O)CF)c1         CC(=O)Nc1c[c]cc(NC(=O)CF)c1 + [H]         472.3
carbamoyl        CC(=O)Nc1cccc(NC(=O)CC(N)=O)c1    CC(=O)Nc1c[c]cc(NC(=O)CC(N)=O)c1 + [H]    471.7
methylthio       CSCC(=O)Nc1cccc(NC(C)=O)c1        CSCC(=O)Nc1c[c]cc(NC(C)=O)c1 + [H]        471.9
acetyl           CC(=O)CC(=O)Nc1cccc(NC(C)=O)c1    CC(=O)CC(=O)Nc1c[c]cc(NC(C)=O)c1 + [H]    471.8
carboxy          CC(=O)Nc1cccc(NC(=O)CC(=O)O)c1    CC(=O)Nc1c[c]cc(NC(=O)CC(=O)O)c1 + [H]    471.9
hydroxy          CC(=O)Nc1cccc(NC(=O)CO)c1         CC(=O)Nc1c[c]cc(NC(=O)CO)c1 + [H]         472.5
chloro           CC(=O)Nc1cccc(NC(=O)CCl)c1        CC(=O)Nc1c[c]cc(NC(=O)CCl)c1 + [H]        472.4
aminomethyl      CC(=O)Nc1cccc(NC(=O)CCN)c1        CC(=O)Nc1c[c]cc(NC(=O)CCN)c1 + [H]        471.0

**Deprotonation enthalpy**

substituent             molecule                      product                           deprotonation enthalpy (kJ/mol)
cyclopropyl             CC(C)(C)COC(=O)CC1CC1         CC(C)(C)COC(=O)[CH-]C1CC1         1539.2
carbamoyl               CC(C)(C)COC(=O)CC(N)=O        CC(C)(C)COC(=O)[CH-]C(N)=O        1437.5
hydroxy                 CC(C)(C)COC(=O)CO             CC(C)(C)COC(=O)[CH-]O             1544.8
benzyl                  CC(C)(C)COC(=O)CCc1ccccc1     CC(C)(C)COC(=O)[CH-]Cc1ccccc1     1526.4
trifluoromethyl         CC(C)(C)COC(=O)CC(F)(F)F      CC(C)(C)COC(=O)[CH-]C(F)(F)F      1464.3
chloro                  CC(C)(C)COC(=O)CCl            CC(C)(C)COC(=O)[CH-]Cl            1503.8
mercapto                CC(C)(C)COC(=O)CS             CC(C)(C)COC(=O)[CH-]S             1496.6
aminomethyl             CC(C)(C)COC(=O)CCN            CC(C)(C)COC(=O)[CH-]CN            1535.3
bromo                   CC(C)(C)COC(=O)CBr            CC(C)(C)COC(=O)[CH-]Br            1502.4
fluoro                  CC(C)(C)COC(=O)CF             CC(C)(C)COC(=O)[CH-]F             1539.5
tert-butyl              CC(C)(C)COC(=O)CC(C)(C)C      CC(C)(C)[CH-]C(=O)OCC(C)(C)C      1542.0
phenyl                  CC(C)(C)COC(=O)Cc1ccccc1      CC(C)(C)COC(=O)[CH-]c1ccccc1      1472.5
acetoxy                 CC(=O)OCC(=O)OCC(C)(C)C       CC(=O)O[CH-]C(=O)OCC(C)(C)C       1520.8
vinyl                   C=CCC(=O)OCC(C)(C)C           C=C[CH-]C(=O)OCC(C)(C)C           1480.4
acetamido               CC(=O)NCC(=O)OCC(C)(C)C       CC(=O)N[CH-]C(=O)OCC(C)(C)C       1499.6
methylsulfonyl          CC(C)(C)COC(=O)CS(C)(=O)=O    CC(C)(C)COC(=O)[CH-]S(C)(=O)=O    1421.3
dimethoxyphosphoryloxy  COP(=O)(OC)OCC(=O)OCC(C)(C)C  COP(=O)(OC)O[CH-]C(=O)OCC(C)(C)C  1499.8
carboxy                 CC(C)(C)COC(=O)CC(=O)O        CC(C)(C)COC(=O)[CH-]C(=O)O        1401.0
formyl                  CC(C)(C)COC(=O)CC=O           CC(C)(C)COC(=O)[CH-]C=O           1411.6
methoxy                 COCC(=O)OCC(C)(C)C            CO[CH-]C(=O)OCC(C)(C)C            1542.6